## Computed bond dissociation enthalpies (isolated molecules, 298.15 K, ±1.8 kJ/mol)

### CSc1cc[nH]n1

bond: radicals formed; bond dissociation enthalpy (kJ/mol)
C-S: methyl radical, [CH3] + [S]c1cc[nH]n1; 286
C-S: C[S] + [c]1cc[nH]n1; 382
C-H: [CH2]Sc1cc[nH]n1 + hydrogen atom, [H]; 397
N-H: CSC1=N[N]C=C1 + hydrogen atom, [H]; 406
C-H: CSc1c[c][nH]n1 + hydrogen atom, [H]; 499
C-H: CSc1[c]c[nH]n1 + hydrogen atom, [H]; 508

### CSc1ccn[nH]1

C-S: methyl radical, [CH3] + [S]c1ccn[nH]1; 259
C-S: C[S] + [c]1ccn[nH]1; 385
C-H: [CH2]Sc1ccn[nH]1 + hydrogen atom, [H]; 396
N-H: CSC1=CC=N[N]1 + hydrogen atom, [H]; 407
C-H: CSc1c[c]n[nH]1 + hydrogen atom, [H]; 485
C-H: CSc1[c]cn[nH]1 + hydrogen atom, [H]; 504

### Cc1cc(C#N)n[nH]1

C-H: [CH2]c1cc(C#N)n[nH]1 + hydrogen atom, [H]; 380
N-H: CC1=CC(C#N)=N[N]1 + hydrogen atom, [H]; 444
C-C: methyl radical, [CH3] + N#Cc1c[c][nH]n1; 472
C-H: Cc1[c]c(C#N)n[nH]1 + hydrogen atom, [H]; 510
C-C: Cc1c[c]n[nH]1 + [C]#N; 574